# Vibrations, calculated (gas phase, harmonic)

## C=CC[C@H](S)OC(C)=O, C6H10O2S

Vibrational wavenumbers, cm⁻¹: 58, 66, 70, 96, 107, 162, 243, 268, 325, 361, 396, 454, 517, 604, 649, 684, 733, 845, 918, 944, 951, 972, 974, 1023, 1042, 1072, 1085, 1166, 1247, 1274, 1297, 1320, 1358, 1365, 1413, 1459, 1478, 1480, 1488, 1696, 1797, 2710, 3042, 3066, 3103, 3121, 3143, 3145, 3171, 3182, 3239
Zero-point energy: 397.0 kJ/mol
Entropy at 298.15 K (vibrations below 60 cm^-1 counted as 60): 434.7 J/(mol K)
Rotational constants (GHz): 2.312, 0.844, 0.706

## C=CC/C(Cl)=N/C, C5H8ClN

Vibrational wavenumbers, cm⁻¹: 24, 45, 72, 168, 245, 304, 334, 409, 536, 555, 576, 728, 900, 944, 950, 1012, 1023, 1091, 1108, 1150, 1183, 1263, 1315, 1328, 1440, 1456, 1473, 1490, 1511, 1693, 1747, 3036, 3060, 3107, 3119, 3147, 3147, 3162, 3242
Zero-point energy: 317.6 kJ/mol
Entropy at 298.15 K (vibrations below 60 cm^-1 counted as 60): 386.0 J/(mol K)
Rotational constants (GHz): 3.712, 1.378, 1.097

## N[C@H](B(O)O)[C@](Cl)(C=O)S(=O)(=O)[C@@H]1CS[C@H](Br)O1, C6H10BBrClNO6S2

Vibrational wavenumbers, cm⁻¹: 27, 34, 58, 71, 80, 82, 101, 119, 135, 173, 181, 205, 211, 218, 231, 243, 245, 286, 296, 313, 332, 338, 357, 390, 459, 503, 517, 543, 576, 590, 593, 602, 649, 659, 683, 744, 788, 798, 822, 836, 883, 913, 950, 956, 1017, 1022, 1035, 1047, 1098, 1114, 1132, 1156, 1180, 1189, 1196, 1244, 1271, 1307, 1320, 1367, 1378, 1389, 1404, 1427, 1454, 1479, 1662, 1776, 3016, 3063, 3082, 3095, 3166, 3168, 3516, 3607, 3842, 3875
Zero-point energy: 495.7 kJ/mol
Entropy at 298.15 K (vibrations below 60 cm^-1 counted as 60): 610.5 J/(mol K)
Rotational constants (GHz): 0.455, 0.188, 0.167

## N[C@H](B(O)O)[C@](Cl)(C=O)S(=O)(=O)[C@@H]1CS[C@@H](Br)O1, C6H10BBrClNO6S2

Vibrational wavenumbers, cm⁻¹: 20, 39, 52, 75, 88, 92, 111, 130, 150, 171, 185, 208, 216, 221, 233, 237, 268, 276, 290, 325, 350, 375, 378, 397, 490, 498, 506, 542, 572, 602, 629, 635, 668, 686, 693, 726, 780, 788, 810, 828, 880, 922, 949, 985, 1030, 1034, 1040, 1070, 1103, 1109, 1141, 1156, 1180, 1186, 1212, 1255, 1282, 1297, 1324, 1325, 1350, 1386, 1400, 1410, 1469, 1474, 1653, 1771, 2992, 3029, 3092, 3146, 3169, 3176, 3522, 3612, 3789, 3850
Zero-point energy: 497.1 kJ/mol
Entropy at 298.15 K (vibrations below 60 cm^-1 counted as 60): 603.7 J/(mol K)
Rotational constants (GHz): 0.477, 0.162, 0.144

## N[C@H](B(O)O)[C@@](Cl)(C=O)S(=O)(=O)[C@H]1CS[C@H](Br)O1, C6H10BBrClNO6S2

Vibrational wavenumbers, cm⁻¹: 21, 26, 51, 58, 70, 77, 108, 111, 126, 145, 191, 192, 218, 229, 231, 272, 295, 297, 319, 331, 351, 374, 423, 436, 445, 498, 505, 544, 573, 597, 624, 639, 662, 679, 713, 755, 764, 781, 828, 847, 927, 942, 953, 1008, 1013, 1016, 1031, 1070, 1086, 1111, 1129, 1154, 1179, 1188, 1193, 1251, 1269, 1284, 1311, 1346, 1368, 1372, 1410, 1424, 1466, 1474, 1684, 1779, 3016, 3031, 3079, 3108, 3164, 3166, 3498, 3583, 3726, 3853
Zero-point energy: 496.8 kJ/mol
Entropy at 298.15 K (vibrations below 60 cm^-1 counted as 60): 609.8 J/(mol K)
Rotational constants (GHz): 0.620, 0.129, 0.125

## C#C[C@H]1C[C@H](CO)CCC1=O, C9H12O2

Vibrational wavenumbers, cm⁻¹: 68, 76, 119, 135, 166, 220, 225, 255, 337, 358, 394, 446, 454, 503, 548, 618, 651, 655, 739, 757, 813, 865, 925, 954, 972, 1005, 1041, 1072, 1107, 1116, 1127, 1158, 1196, 1222, 1257, 1267, 1278, 1296, 1330, 1334, 1344, 1361, 1397, 1410, 1460, 1478, 1490, 1508, 1526, 1781, 2170, 2990, 3017, 3025, 3031, 3046, 3049, 3084, 3086, 3112, 3127, 3463, 3864
Zero-point energy: 507.7 kJ/mol
Entropy at 298.15 K (vibrations below 60 cm^-1 counted as 60): 430.7 J/(mol K)
Rotational constants (GHz): 1.643, 0.782, 0.647